# Bonds broken and formed (calculated, gas phase, 298.15 K, bond dissociation enthalpies in kcal/mol, machine-learned potential, ±0.6 kcal/mol)

O=[N+]([O-])CC(O)CCc1ccccc1 + ammonia, N -> NC[N+](=O)[O-] + OCCCc1ccccc1: ΔH 12.2 kcal/mol
  broken: C-C in O=[N+]([O-])CC(O)CCc1ccccc1 88.5, N-H in ammonia, N 107.2
  formed: C-N in NC[N+](=O)[O-] 89.0, C-H in OCCCc1ccccc1 94.5